Geometry (computed, gas phase, Å, at the energy minimum):

CS(=O)(=O)[C@@H]1CCN([C@@H](Cl)Nc2cnncn2)C1, C9H14ClN5O2S:

Rotational constants (GHz): 0.442, 0.257, 0.189

32
CS(=O)(=O)[C@@H]1CCN([C@@H](Cl)Nc2cnncn2)C1 C9H14ClN5O2S
C -0.910 0.573 2.028
S -0.764 -1.081 2.631
O -0.280 -1.023 3.980
O -1.992 -1.765 2.336
C 0.511 -1.853 1.643
C 1.890 -1.181 1.803
C 2.249 -0.703 0.391
N 0.953 -0.618 -0.269
C 0.954 -0.263 -1.617
Cl 1.678 -1.565 -2.726
N -0.369 -0.029 -2.126
C -0.930 1.210 -2.050
C -2.151 1.490 -2.710
N -2.724 2.666 -2.628
N -2.128 3.632 -1.900
C -0.987 3.324 -1.314
N -0.335 2.149 -1.336
C 0.200 -1.792 0.149
H 0.027 1.104 2.167
H -1.191 0.561 0.980
H -1.694 1.019 2.636
H 0.487 -2.873 2.024
H 1.836 -0.352 2.506
H 2.624 -1.881 2.191
H 2.894 -1.433 -0.114
H 2.743 0.267 0.375
H 1.593 0.604 -1.764
H -0.708 -0.663 -2.828
H -2.659 0.741 -3.304
H -0.525 4.120 -0.746
H -0.862 -1.686 -0.065
H 0.569 -2.698 -0.346

c1coc(CCCc2ccc3ccc4c(c3c2)CNCO4)c1, C19H19NO2:

Rotational constants (GHz): 0.445, 0.191, 0.142

41
c1coc(CCCc2ccc3ccc4c(c3c2)CNCO4)c1 C19H19NO2
C -1.879 2.466 -2.707
C -1.053 3.448 -3.135
O 0.231 2.999 -3.201
C 0.220 1.693 -2.803
C 1.530 0.993 -2.777
C 2.578 1.720 -1.933
C 2.145 1.927 -0.479
C 1.848 0.632 0.227
C 2.893 -0.291 0.472
C 2.637 -1.492 1.081
C 1.325 -1.841 1.477
C 1.040 -3.083 2.100
C -0.234 -3.394 2.480
C -1.283 -2.473 2.253
C -1.062 -1.266 1.628
C 0.267 -0.927 1.242
C 0.568 0.307 0.612
C -2.225 -0.348 1.342
N -3.515 -0.996 1.571
C -3.470 -1.802 2.745
O -2.516 -2.871 2.682
C -1.046 1.319 -2.488
H -2.942 2.545 -2.563
H -1.208 4.471 -3.423
H 1.358 -0.009 -2.383
H 1.906 0.881 -3.797
H 3.506 1.145 -1.962
H 2.791 2.691 -2.381
H 2.938 2.458 0.051
H 1.259 2.564 -0.452
H 3.904 -0.038 0.177
H 3.441 -2.192 1.271
H 1.848 -3.780 2.276
H -0.473 -4.330 2.964
H -0.225 1.018 0.420
H -2.167 0.549 1.964
H -2.195 -0.009 0.306
H -3.763 -1.571 0.776
H -3.210 -1.165 3.594
H -4.425 -2.287 2.919
H -1.343 0.343 -2.145

COC(=O)CC(=O)NCc1ccccc1, C11H13NO3:

Rotational constants (GHz): 0.919, 0.328, 0.289

28
COC(=O)CC(=O)NCc1ccccc1 C11H13NO3
C 2.514 1.748 3.217
O 2.044 0.400 3.066
C 2.077 -0.063 1.815
O 2.466 0.595 0.877
C 1.600 -1.489 1.744
C 0.666 -1.836 0.588
O -0.203 -2.677 0.748
N 0.907 -1.209 -0.581
C 0.028 -1.387 -1.725
C -1.104 -0.391 -1.743
C -1.063 0.718 -2.584
C -2.091 1.656 -2.572
C -3.171 1.490 -1.713
C -3.220 0.383 -0.871
C -2.194 -0.554 -0.885
H 2.439 1.962 4.276
H 1.892 2.426 2.640
H 3.543 1.828 2.877
H 2.488 -2.117 1.646
H 1.097 -1.765 2.665
H 1.549 -0.430 -0.558
H -0.360 -2.402 -1.674
H 0.626 -1.289 -2.630
H -0.223 0.848 -3.255
H -2.048 2.511 -3.231
H -3.971 2.216 -1.703
H -4.061 0.247 -0.205
H -2.225 -1.416 -0.231

CON(C(=O)O)S(C)(=O)=O, C3H7NO5S:

Rotational constants (GHz): 1.580, 1.171, 0.831

17
CON(C(=O)O)S(C)(=O)=O C3H7NO5S
C 1.613 -0.140 -1.802
O 1.086 0.428 -0.597
N -0.250 0.058 -0.463
C -1.164 1.082 -0.885
O -0.777 2.007 -1.527
O -2.430 0.868 -0.565
S -0.406 -0.954 0.854
C 0.147 0.020 2.207
O 0.487 -2.038 0.667
O -1.816 -1.185 0.984
H 2.650 0.180 -1.829
H 1.074 0.255 -2.659
H 1.551 -1.225 -1.759
H -2.518 0.059 -0.029
H 1.164 0.337 1.998
H 0.112 -0.621 3.084
H -0.522 0.869 2.320